Reaction enthalpies from bond strengths, computed (isolated molecules, 298.15 K, bond dissociation enthalpies in kJ/mol, from a machine-learned potential, ±2 kJ/mol):

CC(=O)NN1CCOC(CO)C1 + ClCl (chlorine) -> O=C(CCl)NN1CCOC(CO)C1 + Cl (hydrogen chloride); broken C-H in CC(=O)NN1CCOC(CO)C1 413, Cl-Cl in ClCl (chlorine) 242; formed C-Cl in O=C(CCl)NN1CCOC(CO)C1 333, H-Cl in Cl (hydrogen chloride) 431; ΔH 655 - 764 = -109 kJ/mol

Nc1ccc(CN(C=O)CCl)cc1 + ClCl (chlorine) -> Nc1ccc(CN(C=O)CCl)cc1Cl + Cl (hydrogen chloride); broken C-H in Nc1ccc(CN(C=O)CCl)cc1 474, Cl-Cl in ClCl (chlorine) 242; formed C-Cl in Nc1ccc(CN(C=O)CCl)cc1Cl 412, H-Cl in Cl (hydrogen chloride) 431; ΔH 716 - 843 = -127 kJ/mol